# Conformers (calculated, isolated molecules, atoms numbered as in the SMILES, hydrogens last, from a machine-learned potential, ±0.1 kcal/mol)

## CC(=O)ON1CCO[C@H](N)C1

conformer: shape | relative energy (kcal/mol)
- 1: C1-C2-O4-N5 -177°; C2-O4-N5-C6 -86°; O8-C9-N10-H20 63°; O4 on N5 equatorial; N10 on C9 equatorial | 0.00
- 2: C1-C2-O4-N5 -1°; C2-O4-N5-C6 -123°; O8-C9-N10-H20 61°; O4 on N5 equatorial; N10 on C9 equatorial | 1.76
- 3: C1-C2-O4-N5 -179°; C2-O4-N5-C6 123°; O8-C9-N10-H20 -58°; O4 on N5 axial; N10 on C9 equatorial | 2.63
- 4: C1-C2-O4-N5 177°; C2-O4-N5-C6 -158°; O8-C9-N10-H20 178°; O4 on N5 equatorial; N10 on C9 equatorial | 3.85
- 5: C1-C2-O4-N5 -180°; C2-O4-N5-C6 -124°; O8-C9-N10-H20 -76°; O4 on N5 equatorial; N10 on C9 equatorial | 4.78

## O=C(O)c1ncnnc1C(=O)OC(F)(F)F

- 1: O1-C2-O3-H17 -180°; O1-C2-C4-N5 -180°; N8-C9-C10-O11 -82°; C9-C10-O12-C13 179°; C10-O12-C13-F14 -178°; hydrogen bond O3-H···N5 2.07 Å | 0.00
- 2: O1-C2-O3-H17 0°; O1-C2-C4-N5 -166°; N8-C9-C10-O11 -95°; C9-C10-O12-C13 -180°; C10-O12-C13-F14 62° | 1.14
- 3: O1-C2-O3-H17 4°; O1-C2-C4-N5 67°; N8-C9-C10-O11 -159°; C9-C10-O12-C13 -179°; C10-O12-C13-F14 61° | 1.45

## CC1=CCC[C@H]1S

conformer: shape; relative energy (kcal/mol)
- 1: C5-C6-S7-H17 62°; 0.00
- 2: C5-C6-S7-H17 -170°; 0.99

## C[S@](=O)c1cc(-c2ccc(Cl)cc2)no1

conformer: shape | relative energy (kcal/mol)
- 1: C1-S2-C4-C5 122°; C5-C6-C7-C8 -179° | 0.00
- 2: C1-S2-C4-C5 118°; C5-C6-C7-C8 14° | 0.04
- 3: C1-S2-C4-C5 -135°; C5-C6-C7-C8 178° | 1.74
- 4: C1-S2-C4-C5 -139°; C5-C6-C7-C8 -163° | 1.75

## CC(C)C[C@H](C=O)C(C)C

- 1: C1-C2-C4-C5 -58°; C2-C4-C5-C6 -54°; C4-C5-C6-O7 117°; C4-C5-C8-C9 -57° | 0.00
- 2: C1-C2-C4-C5 -64°; C2-C4-C5-C6 -62°; C4-C5-C6-O7 135°; C4-C5-C8-C9 64° | 1.00
- 3: C1-C2-C4-C5 58°; C2-C4-C5-C6 -176°; C4-C5-C6-O7 -119°; C4-C5-C8-C9 57° | 1.14
- 4: C1-C2-C4-C5 -69°; C2-C4-C5-C6 -91°; C4-C5-C6-O7 -15°; C4-C5-C8-C9 53° | 1.26
- 5: C1-C2-C4-C5 60°; C2-C4-C5-C6 -84°; C4-C5-C6-O7 152°; C4-C5-C8-C9 55° | 1.69

## C=CCc1ncon1

- 1: C1-C2-C3-C4 -122°; C2-C3-C4-N5 -60° | 0.00
- 2: C1-C2-C3-C4 114°; C2-C3-C4-N5 -72° | 0.31
- 3: C1-C2-C3-C4 8°; C2-C3-C4-N5 75° | 0.60